**Enthalpies of isomers of C14H22F3NO2 (computed, isolated molecules, 298.15 K, machine-learned potential, ±0.013 eV)**

isomer	ΔH relative to the lowest isomer listed (eV)
CO[C@H]1C[C@]1(C[C@H]1CC[C@H]2CCN[C@@H]2C1)OC(F)(F)F	0.265
CO[C@H]1C[C@]1(C[C@@H]1CC[C@H]2CCN[C@@H]2C1)OC(F)(F)F	0.008
CO[C@H]1C[C@]1(C[C@H]1CC[C@@H]2CCN[C@H]2C1)OC(F)(F)F	0.003
CO[C@H]1C[C@]1(C[C@H]1CC[C@@H]2CCN[C@@H]2C1)OC(F)(F)F	0.000